Geometry, calculated (isolated molecules, Å, at the energy minimum)

28
C10H16O2
H 0.0998 0.6435 -3.1964
C -0.4762 -1.7613 0.7658
H 0.9035 1.3225 4.0451
H 1.0389 -0.1825 -1.0483
C -0.8662 -1.0112 -0.5304
C 0.0925 2.2037 -1.5498
C -0.9300 -3.0724 0.0875
C -0.7740 -2.3638 -1.2761
H 1.1483 2.3941 -1.7309
H -0.9544 -1.4619 1.6954
C -0.0815 1.4742 -0.2052
O 0.4721 1.4337 2.0802
O 2.1139 1.9544 0.6402
H -0.3408 -3.9690 0.2645
C -0.3848 0.9208 -2.2631
H -1.9760 -3.2858 0.3030
H -1.4662 0.9212 -2.4057
H -1.9104 -0.6905 -0.4727
H -1.5038 -2.5721 -2.0553
H -1.0763 1.6076 0.2174
C 1.4435 1.5236 3.1271
H 0.2297 -2.5071 -1.6787
H 0.6067 -1.7435 0.9010
C -0.0079 0.1298 -0.9903
C 0.9606 1.6690 0.8484
H 2.2303 0.7890 2.9751
H -0.4770 3.1179 -1.6968
H 1.8856 2.5162 3.1490
SMILES: COC(=O)[C@H]1CC[C@@H]1C1CCC1